**Proton affinities, computed (gas phase, 298.15 K, ±0.02 eV)**

COc1ccc(CC(O)C#N)cc1:

ion formed: atom | proton affinity (eV)
COc1ccc(CC(O)C#[NH+])cc1: N | 8.329
C[OH+]c1ccc(CC(O)C#N)cc1: O | 8.129
COc1ccc(CC([OH2+])C#N)cc1: O | 7.938

COc1ccc(CC(O)CO)cc1:

COc1ccc(CC([OH2+])CO)cc1: O | 8.845
COc1ccc(CC(O)C[OH2+])cc1: O | 8.816
C[OH+]c1ccc(CC(O)CO)cc1: O | 8.247

COc1ccc(CC(O)O)cc1:

COc1ccc(CC(O)[OH2+])cc1: O | 8.506
C[OH+]c1ccc(CC(O)O)cc1: O | 8.181

COc1ccc(CC(O)S(C)=O)cc1:

COc1ccc(CC(O)S(C)=[OH+])cc1: O | 9.456
C[OH+]c1ccc(CC(O)S(C)=O)cc1: O | 8.288

CP(C)C(O)CCCl:

C[PH+](C)C(O)CCCl: P | 9.841
CP(C)C([OH2+])CCCl: O | 8.553

CP(C)C(O)Cc1ccncc1:

CP(C)C(O)Cc1cc[nH+]cc1: N | 9.980
C[PH+](C)C(O)Cc1ccncc1: P | 9.816
CP(C)C([OH2+])Cc1ccncc1: O | 8.423